# Conformers, calculated (gas phase, atoms numbered as in the SMILES, hydrogens last, ±0.1 kcal/mol)

## N#C[C@H]1CO[C@@H](CN)C1

| conformer | shape | energy above the lowest (kcal/mol) |
| --- | --- | --- |
| 1 | O5-C6-C7-N8 57°; C6-C7-N8-H16 -71° | 0.00 |
| 2 | O5-C6-C7-N8 67°; C6-C7-N8-H16 177° | 0.25 |
| 3 | O5-C6-C7-N8 -64°; C6-C7-N8-H16 178° | 0.55 |
| 4 | O5-C6-C7-N8 -60°; C6-C7-N8-H16 51° | 0.75 |
| 5 | O5-C6-C7-N8 59°; C6-C7-N8-H16 67° | 1.22 |

## N#C[C@H]1CO[C@H](CO)C1

| conformer | shape | energy above the lowest (kcal/mol) |
| --- | --- | --- |
| 1 | O5-C6-C7-O8 -62°; C6-C7-O8-H16 62° | 0.00 |
| 2 | O5-C6-C7-O8 -58°; C6-C7-O8-H16 58° | 0.64 |
| 3 | O5-C6-C7-O8 61°; C6-C7-O8-H16 -53° | 0.95 |
| 4 | O5-C6-C7-O8 -72°; C6-C7-O8-H16 168° | 1.64 |
| 5 | O5-C6-C7-O8 60°; C6-C7-O8-H16 -54° | 1.80 |

## N#C[C@H]1CO[C@@H](CO)C1

| conformer | shape | energy above the lowest (kcal/mol) |
| --- | --- | --- |
| 1 | O5-C6-C7-O8 58°; C6-C7-O8-H16 -61° | 0.00 |
| 2 | O5-C6-C7-O8 -60°; C6-C7-O8-H16 51° | 0.21 |
| 3 | O5-C6-C7-O8 -57°; C6-C7-O8-H16 56° | 0.56 |
| 4 | O5-C6-C7-O8 67°; C6-C7-O8-H16 -166° | 1.48 |
| 5 | O5-C6-C7-O8 -173°; C6-C7-O8-H16 -175° | 1.63 |

## N#C[C@H]1CO[C@H](Cc2ccccc2)C1

| conformer | shape | energy above the lowest (kcal/mol) |
| --- | --- | --- |
| 1 | O5-C6-C7-C8 -66°; C6-C7-C8-C9 -98° | 0.00 |
| 2 | O5-C6-C7-C8 -63°; C6-C7-C8-C9 -101° | 1.04 |
| 3 | O5-C6-C7-C8 174°; C6-C7-C8-C9 -72° | 1.43 |
| 4 | O5-C6-C7-C8 68°; C6-C7-C8-C9 -83° | 1.58 |
| 5 | O5-C6-C7-C8 179°; C6-C7-C8-C9 103° | 1.74 |

## N#C[C@H]1CO[C@@H](Cc2ccccc2)C1

| conformer | shape | energy above the lowest (kcal/mol) |
| --- | --- | --- |
| 1 | O5-C6-C7-C8 61°; C6-C7-C8-C9 100° | 0.00 |
| 2 | O5-C6-C7-C8 -175°; C6-C7-C8-C9 75° | 0.44 |
| 3 | O5-C6-C7-C8 -176°; C6-C7-C8-C9 -99° | 0.60 |
| 4 | O5-C6-C7-C8 67°; C6-C7-C8-C9 -76° | 0.82 |

## N#C[C@H]1CO[C@@H](O)C1

| conformer | shape | energy above the lowest (kcal/mol) |
| --- | --- | --- |
| 1 | O5-C6-O7-H13 -61° | 0.00 |
| 2 | O5-C6-O7-H13 64° | 2.80 |